## Isomers (calculated, gas phase, 298.15 K)

### C11H9Br (±0.9 kJ/mol)

isomer	relative enthalpy (kJ/mol)
C#CC/C=C/c1cccc(Br)c1	0
C#CC/C=C\c1cccc(Br)c1	8

### C9H15NSi (±0.9 kJ/mol)

isomer	relative enthalpy (kJ/mol)
C#CC/C=C/C=N/[Si](C)(C)C	0
C#CC/C=C/C=N\[Si](C)(C)C	5
C#CC/C=C\C=N\[Si](C)(C)C	6
C#CC/C=C\C=N/[Si](C)(C)C	20

### C4H10N2O (±0.7 kJ/mol)

isomer	relative enthalpy (kJ/mol)
C/C(=N\O)N(C)C	0
C/C(=N/O)N(C)C	19

### C7H12N2S (±1.9 kJ/mol)

isomer	relative enthalpy (kJ/mol)
CCC(C)(C)c1ncsn1	0
CSc1c[nH]c(C(C)C)n1	14
CC(C)(C)c1cc(N)sn1	14
CC(C)(C)c1cc(S)[nH]n1	52
CC(C)(C)c1cc(S)n[nH]1	53
CS[C@@H]1CCC[C@@H](C#N)N1	57
CSc1cc(C(C)C)[nH]n1	65
CSc1cc(C(C)C)n[nH]1	66
C=CCNC(=S)NC(=C)C	115
C=CNC(=S)NC1CCC1	135
C=CCNC(=S)NCC=C	140
C#CN1CCN(SC)CC1	298

### C13H17ClO (±1 kJ/mol)

isomer	relative enthalpy (kJ/mol)
OC[C@H]1CC[C@H](c2ccc(Cl)cc2)CC1	0
OC[C@H]1CC[C@@H](c2ccc(Cl)cc2)CC1	7

### C12H9N5O2S (±4 kJ/mol)

isomer	relative enthalpy (kJ/mol)
O=S(=O)(Nc1ncc2ncncc2n1)c1ccccc1	0
Nc1noc(C(=O)Nc2ccc3ncccc3c2S)n1	3
O[C@@H](c1nnsn1)[C@H]1Cc2cc3ncncc3cc2O1	55
O=S(=O)(Nc1cc2cnnnc2cn1)c1ccccc1	173
O=S(=O)(Nc1ccccc1)c1nnnc2ccncc12	211

### C7H8OS (±0.8 kJ/mol)

isomer	relative enthalpy (kJ/mol)
OC/C=C/c1cccs1	0
OC/C=C\c1cccs1	10

### C11H11NO (±1 kJ/mol)

isomer	relative enthalpy (kJ/mol)
C#C/C(CCc1ccccc1)=N\O	0
C#C/C(CCc1ccccc1)=N/O	3